Electron affinities of radicals (computed, gas phase, 298.15 K, from a machine-learned potential, ±0.5 kcal/mol)

| radical | anion | electron affinity (kcal/mol) |
| --- | --- | --- |
| [NH]C=CC=C=O | [NH-]C=CC=C=O | 27.0 |
| C=CCC=C[CH]S(C)=O | C=CCC=C[CH-]S(C)=O | 38.9 |
| [CH2]S(=O)CC=CCC=C | C=CCC=CCS([CH2-])=O | 43.2 |
| CCCC(O)[CH]C(=O)O | CCCC(O)[CH-]C(=O)O | 49.5 |
| CCC(=C=O)C([NH])=O | CCC(=C=O)C([NH-])=O | 68.9 |
| [O]CC(CO)[N+](=O)[O-] | O=[N+]([O-])C(C[O-])CO | 74.6 |
| CCCC(O)CC([O])=O | CCCC(O)CC(=O)[O-] | 89.3 |